Enthalpies of isomers (calculated, gas phase, 298.15 K):

C18H30BN3O2 (±0.3 kcal/mol):

isomer	relative enthalpy (kcal/mol)
C[C@H]1CCCN[C@@H](B(O)O)[C@@H](Nc2ccc3c(c2)CCCC3)[C@H]1N	0.0
C[C@H]1CCCN[C@H](B(O)O)[C@@H](Nc2ccc3c(c2)CCCC3)[C@@H]1N	3.2
C[C@H]1CCCN[C@H](B(O)O)[C@@H](Nc2ccc3c(c2)CCCC3)[C@H]1N	4.4
C[C@H]1CCCN[C@@H](B(O)O)[C@H](Nc2ccc3c(c2)CCCC3)[C@@H]1N	4.7

C13H17N (±0.2 kcal/mol):

isomer	relative enthalpy (kcal/mol)
C=C[C@H](C)N/C=C\Cc1ccccc1	0.0
C=C[C@H](C)N/C=C/Cc1ccccc1	1.8

C14H15F3N3O2P (±0.3 kcal/mol):

isomer	relative enthalpy (kcal/mol)
COc1c(/C=N\O)nc2ccc(C(F)(F)F)c(P(C)C)c2c1N	0.0
COc1c(/C=N/O)nc2ccc(C(F)(F)F)c(P(C)C)c2c1N	1.0

C7H9NO4 (±0.2 kcal/mol):

isomer	relative enthalpy (kcal/mol)
CC(=O)[C@H]1NC(=O)[C@@H]1CC(=O)O	0.0
CC(=O)[C@H]1NC(=O)[C@H]1CC(=O)O	0.9

C8H16N2O (±0.5 kcal/mol):

isomer	relative enthalpy (kcal/mol)
C[C@H]1CCCC[C@H](C(N)=O)N1	0.0
CC(C)N1C[C@H](CN)CC1=O	1.0
CCN1CC[C@H](CN)CC1=O	3.6
NCC(=O)C1(N)CCCCC1	10.6
CN1CC[C@H](N(C)C)CC1=O	16.8
CC(=O)C/C=C/N(C)CCN	37.1

C8H10O3 (±0.2 kcal/mol):

isomer	relative enthalpy (kcal/mol)
C#CC(=O)/C=C/[C@H](O)CCO	0.0
C#CC(=O)/C=C\[C@H](O)CCO	0.5

C7H7NO2 (±0.5 kcal/mol):

isomer	relative enthalpy (kcal/mol)
Nc1cccc(OC=O)c1	0.0
C=COC(=O)c1cc[nH]c1	13.1
C=CNC(=O)c1ccco1	18.4
N#Cc1coc(CCO)c1	24.6
N#Cc1occc1CCO	27.6
O/N=C/c1ccccc1O	30.8
O/N=C/c1cccc(O)c1	35.9
O=Cc1ccccc1NO	38.6
O=Cc1cccc(NO)c1	41.6
O=Cc1cc(C2CC2)on1	59.4
C#Cc1ncc(OCC)o1	63.2
C=Cc1ccoc1/C=N/O	64.4

C13H16F3N3O2S (±0.9 kcal/mol):

isomer	relative enthalpy (kcal/mol)
CC[C@H](C)[C@@H](N)c1cc(O)c(S)c2[nH]nc(OC(F)(F)F)c12	0.0
CS[C@H]1C[C@](C=O)(OC(F)(F)F)CC[C@H]1/N=C/c1c[nH]cn1	8.7